# Enthalpies of isomers (computed, isolated molecules, 298.15 K, ±0.2 kcal/mol)

## C6H11NO3

isomer,enthalpy above the lowest of these (kcal/mol)
COCN(C)/C=C/C(=O)O,0.0
COCN(C)/C=C\C(=O)O,6.2

## C7H12N2

isomer,enthalpy above the lowest of these (kcal/mol)
N/C=C/C=C/C=C/CN,0.0
N/C=C/C=C\C=C\CN,1.0
N/C=C/C=C/C=C\CN,1.1
N/C=C/C=C\C=C/CN,2.5